## Reaction enthalpies from bond strengths, calculated (isolated molecules, 298.15 K, bond dissociation enthalpies in kcal/mol, machine-learned potential, ±0.6 kcal/mol)

CC(C)CNC(=O)NCCc1ccccc1 + N -> CC(C)N + CNC(=O)NCCc1ccccc1
Broken: C-C in CC(C)CNC(=O)NCCc1ccccc1 82.6, N-H in N 107.2
Formed: C-N in CC(C)N 85.9, C-H in CNC(=O)NCCc1ccccc1 93.6
ΔH = 189.8 - 179.5 = 10.3 kcal/mol